# Computed conformers (gas phase, atoms numbered as in the SMILES, hydrogens last, machine-learned potential, ±0.4 kJ/mol)

## C#C[C@H]1C[C@H]1S(N)(=O)=O

conformer	shape	energy above the lowest (kJ/mol)
1	C4-C5-S6-N7 130°; C5-S6-N7-H15 -62°	0.0
2	C4-C5-S6-N7 25°; C5-S6-N7-H15 -130°	7.0
3	C4-C5-S6-N7 29°; C5-S6-N7-H15 -76°	8.0
4	C4-C5-S6-N7 -95°; C5-S6-N7-H15 -122°	8.2
5	C4-C5-S6-N7 -92°; C5-S6-N7-H15 66°	12.9

## ClC/C=C/OCC1CCC1

conformer	shape	energy above the lowest (kJ/mol)
1	Cl1-C2-C3-C4 113°; C3-C4-O5-C6 1°; C4-O5-C6-C7 180°; O5-C6-C7-C8 54°	0.0
2	Cl1-C2-C3-C4 -113°; C3-C4-O5-C6 -1°; C4-O5-C6-C7 -179°; O5-C6-C7-C8 68°	0.3
3	Cl1-C2-C3-C4 -114°; C3-C4-O5-C6 -2°; C4-O5-C6-C7 -180°; O5-C6-C7-C8 168°	1.8
4	Cl1-C2-C3-C4 -114°; C3-C4-O5-C6 -3°; C4-O5-C6-C7 180°; O5-C6-C7-C8 -73°	2.0
5	Cl1-C2-C3-C4 -113°; C3-C4-O5-C6 -1°; C4-O5-C6-C7 -180°; O5-C6-C7-C8 50°	3.4

## ClC/C=C\OCC1CCC1

conformer	shape	energy above the lowest (kJ/mol)
1	Cl1-C2-C3-C4 -109°; C3-C4-O5-C6 151°; C4-O5-C6-C7 -72°; O5-C6-C7-C8 -168°	0.0
2	Cl1-C2-C3-C4 107°; C3-C4-O5-C6 -150°; C4-O5-C6-C7 79°; O5-C6-C7-C8 -178°	0.9
3	Cl1-C2-C3-C4 114°; C3-C4-O5-C6 -167°; C4-O5-C6-C7 -176°; O5-C6-C7-C8 174°	1.7
4	Cl1-C2-C3-C4 -117°; C3-C4-O5-C6 162°; C4-O5-C6-C7 178°; O5-C6-C7-C8 67°	1.7
5	Cl1-C2-C3-C4 -110°; C3-C4-O5-C6 154°; C4-O5-C6-C7 -73°; O5-C6-C7-C8 -67°	2.0

## COc1coc(S(N)(=O)=O)n1

conformer	shape	energy above the lowest (kJ/mol)
1	C1-O2-C3-C4 -1°; O5-C6-S7-N8 176°; C6-S7-N8-H16 65°	0.0
2	C1-O2-C3-C4 179°; O5-C6-S7-N8 173°; C6-S7-N8-H16 -67°	1.5
3	C1-O2-C3-C4 180°; O5-C6-S7-N8 79°; C6-S7-N8-H16 110°	5.6
4	C1-O2-C3-C4 -179°; O5-C6-S7-N8 -169°; C6-S7-N8-H16 110°	8.3
5	C1-O2-C3-C4 180°; O5-C6-S7-N8 0°; C6-S7-N8-H16 -68°	8.7